**Vibrations (calculated, gas phase, harmonic)**

O=C(N[C@@H]1C[C@H]2NCCCN[C@@H]3CCC[C@@]32N1)N1CCCC1, C16H29N5O

Frequencies (harmonic, cm-1): 19, 34, 36, 68, 96, 107, 111, 124, 133, 169, 180, 190, 223, 259, 266, 269, 278, 319, 325, 358, 373, 385, 431, 451, 468, 486, 513, 529, 556, 572, 596, 643, 666, 687, 712, 727, 733, 753, 785, 807, 822, 840, 852, 873, 880, 890, 895, 903, 932, 934, 936, 941, 964, 981, 990, 1004, 1013, 1033, 1046, 1055, 1060, 1077, 1090, 1094, 1103, 1132, 1149, 1155, 1169, 1177, 1184, 1191, 1197, 1201, 1214, 1226, 1238, 1240, 1244, 1261, 1263, 1272, 1279, 1293, 1300, 1305, 1310, 1318, 1329, 1334, 1345, 1353, 1357, 1365, 1367, 1370, 1376, 1384, 1392, 1399, 1411, 1443, 1448, 1481, 1483, 1485, 1490, 1496, 1496, 1504, 1509, 1515, 1528, 1529, 1529, 1533, 1544, 1730, 2963, 3014, 3022, 3028, 3031, 3032, 3034, 3039, 3049, 3057, 3061, 3062, 3065, 3070, 3075, 3080, 3086, 3091, 3099, 3112, 3118, 3122, 3128, 3128, 3138, 3528, 3540, 3545, 3585
Zero-point energy: 289.3 kcal/mol
Entropy at 298.15 K (vibrations below 60 cm^-1 counted as 60): 606.7 J/(mol K)
Rotational constants (GHz): 0.668, 0.135, 0.126

CSCc1nnnc2ccccc12, C9H9N3S

Frequencies (harmonic, cm-1): 35, 66, 79, 141, 164, 170, 232, 291, 307, 428, 444, 453, 503, 521, 562, 623, 672, 716, 726, 763, 787, 822, 836, 861, 891, 923, 948, 981, 984, 1012, 1013, 1038, 1090, 1156, 1163, 1192, 1255, 1262, 1280, 1299, 1364, 1392, 1424, 1462, 1466, 1474, 1486, 1524, 1566, 1623, 1661, 3051, 3071, 3134, 3145, 3152, 3190, 3202, 3213, 3217
Zero-point energy: 105.1 kcal/mol
Entropy at 298.15 K (vibrations below 60 cm^-1 counted as 60): 443.6 J/(mol K)
Rotational constants (GHz): 1.180, 0.570, 0.427

Br[C@@H](CCCc1ccccc1)[C@@H]1CO1, C12H15BrO

Frequencies (harmonic, cm-1): 21, 46, 58, 68, 91, 120, 159, 200, 236, 284, 326, 352, 372, 412, 443, 476, 499, 565, 628, 635, 712, 760, 768, 844, 862, 865, 884, 899, 906, 941, 962, 988, 1006, 1018, 1040, 1044, 1053, 1098, 1103, 1114, 1140, 1165, 1169, 1175, 1186, 1199, 1218, 1236, 1249, 1277, 1284, 1307, 1334, 1358, 1379, 1385, 1398, 1451, 1478, 1487, 1494, 1500, 1531, 1533, 1631, 1653, 3011, 3034, 3044, 3073, 3079, 3092, 3108, 3128, 3142, 3166, 3170, 3185, 3195, 3207, 3208
Zero-point energy: 152.8 kcal/mol
Entropy at 298.15 K (vibrations below 60 cm^-1 counted as 60): 496.5 J/(mol K)
Rotational constants (GHz): 0.669, 0.388, 0.340

c1cc(NCC2CCCCC2)cnn1, C11H17N3

Frequencies (harmonic, cm-1): 30, 41, 58, 124, 163, 219, 234, 266, 309, 334, 391, 409, 424, 442, 452, 510, 536, 554, 615, 672, 758, 794, 804, 832, 842, 861, 875, 910, 912, 937, 973, 980, 981, 1004, 1054, 1056, 1073, 1085, 1102, 1114, 1133, 1139, 1181, 1212, 1216, 1250, 1291, 1297, 1306, 1312, 1324, 1346, 1356, 1373, 1385, 1389, 1391, 1401, 1406, 1410, 1479, 1485, 1490, 1493, 1497, 1500, 1511, 1540, 1612, 1633, 2996, 3002, 3014, 3017, 3023, 3026, 3037, 3059, 3064, 3078, 3079, 3083, 3086, 3154, 3183, 3211, 3634
Zero-point energy: 171.3 kcal/mol
Entropy at 298.15 K (vibrations below 60 cm^-1 counted as 60): 463.5 J/(mol K)
Rotational constants (GHz): 1.537, 0.320, 0.315

NS(=O)(=O)[C@@H]1NCCC[C@@H]1S(=O)(=O)COc1ccc(F)nc1, C11H16FN3O5S2

Frequencies (harmonic, cm-1): 21, 34, 46, 65, 82, 100, 126, 139, 157, 177, 185, 219, 236, 243, 274, 280, 298, 327, 344, 356, 376, 396, 424, 453, 463, 466, 474, 482, 492, 499, 527, 541, 561, 599, 618, 645, 672, 700, 743, 749, 764, 766, 817, 854, 867, 874, 885, 905, 927, 941, 970, 972, 986, 1029, 1037, 1080, 1096, 1103, 1114, 1128, 1138, 1151, 1177, 1190, 1201, 1227, 1247, 1272, 1278, 1289, 1292, 1302, 1322, 1323, 1332, 1340, 1346, 1363, 1382, 1384, 1400, 1413, 1416, 1470, 1488, 1497, 1513, 1523, 1524, 1602, 1636, 1645, 2998, 3040, 3048, 3061, 3086, 3102, 3103, 3105, 3121, 3177, 3181, 3220, 3232, 3492, 3546, 3626
Zero-point energy: 183.7 kcal/mol
Entropy at 298.15 K (vibrations below 60 cm^-1 counted as 60): 607.4 J/(mol K)
Rotational constants (GHz): 0.430, 0.171, 0.149

O=C(O)Cc1cccc(OP(=O)(O)O)c1, C8H9O6P

Frequencies (harmonic, cm-1): 40, 66, 70, 77, 93, 141, 196, 240, 255, 281, 314, 358, 361, 386, 429, 455, 470, 515, 519, 532, 564, 589, 605, 665, 682, 713, 743, 801, 866, 882, 905, 924, 936, 959, 982, 989, 1006, 1021, 1025, 1098, 1121, 1170, 1177, 1201, 1214, 1276, 1313, 1336, 1349, 1367, 1415, 1460, 1481, 1536, 1646, 1662, 1792, 3049, 3117, 3184, 3191, 3200, 3216, 3666, 3764, 3856
Zero-point energy: 109.4 kcal/mol
Entropy at 298.15 K (vibrations below 60 cm^-1 counted as 60): 496.0 J/(mol K)
Rotational constants (GHz): 0.790, 0.421, 0.304